# Conformers, calculated (isolated molecules, atoms numbered as in the SMILES, hydrogens last, from a machine-learned potential, ±0.4 kJ/mol)

## CN(C)[C@H]1CCSC[C@H]([Si](C)(C)C)[C@@H]1C(F)F

conformer,shape,relative energy (kJ/mol)
1,C1-N2-C4-C5 158°; C8-C9-Si10-C11 -177°; C9-C14-C15-F16 -82°,0.0
2,C1-N2-C4-C5 -51°; C8-C9-Si10-C11 -87°; C9-C14-C15-F16 44°,0.4
3,C1-N2-C4-C5 -49°; C8-C9-Si10-C11 83°; C9-C14-C15-F16 173°,2.1
4,C1-N2-C4-C5 -73°; C8-C9-Si10-C11 82°; C9-C14-C15-F16 47°,2.7
5,C1-N2-C4-C5 -56°; C8-C9-Si10-C11 66°; C9-C14-C15-F16 -80°,3.6

## CN(C)[C@H]1CCSC[C@@H]([Si](C)(C)C)[C@@H]1C(F)F

conformer,shape,relative energy (kJ/mol)
1,C1-N2-C4-C5 165°; C8-C9-Si10-C11 -77°; C9-C14-C15-F16 179°,0.0
2,C1-N2-C4-C5 77°; C8-C9-Si10-C11 -51°; C9-C14-C15-F16 -61°,10.8
3,C1-N2-C4-C5 69°; C8-C9-Si10-C11 -37°; C9-C14-C15-F16 -61°,13.0
4,C1-N2-C4-C5 156°; C8-C9-Si10-C11 55°; C9-C14-C15-F16 48°,13.7
5,C1-N2-C4-C5 75°; C8-C9-Si10-C11 48°; C9-C14-C15-F16 -66°,14.0

## CC(=O)c1ccccc1C(=O)Oc1nnc2c(n1)C[C@H]1CC[C@H]1C2

conformer,shape,relative energy (kJ/mol)
1,C1-C2-C4-C5 -122°; C8-C9-C10-O11 -158°; C9-C10-O12-C13 177°; C10-O12-C13-N14 106°,0.0
2,C1-C2-C4-C5 -115°; C8-C9-C10-O11 -164°; C9-C10-O12-C13 179°; C10-O12-C13-N14 101°,0.1
3,C1-C2-C4-C5 114°; C8-C9-C10-O11 164°; C9-C10-O12-C13 -178°; C10-O12-C13-N14 -107°,0.8
4,C1-C2-C4-C5 -113°; C8-C9-C10-O11 -165°; C9-C10-O12-C13 -177°; C10-O12-C13-N14 -99°,5.9
5,C1-C2-C4-C5 -118°; C8-C9-C10-O11 -160°; C9-C10-O12-C13 176°; C10-O12-C13-N14 113°,6.4